## Bond lengths and angles of C=C/C=C(/C(=O)P(C)C)[C@@H]1CO1 (calculated, gas phase, atoms numbered as in the SMILES, hydrogens last)

| bond | length (Å) |
| --- | --- |
| C1=C2 | 1.340 |
| C2-C3 | 1.450 |
| C3=C4 | 1.349 |
| C4-C5 | 1.485 |
| C5=O6 | 1.220 |
| C5-P7 | 1.872 |
| P7-C8 | 1.826 |
| P7-C9 | 1.844 |
| C4-C10 | 1.487 |
| C10-C11 | 1.462 |
| C11-O12 | 1.431 |
| O12-C10 | 1.428 |

| angle | value (degrees) |
| --- | --- |
| C1-C2-C3 | 121.0 |
| C2-C3-C4 | 127.5 |
| C3-C4-C5 | 120.5 |
| C3-C4-C10 | 125.8 |
| C5-C4-C10 | 113.7 |
| C4-C5-O6 | 119.9 |
| C4-C5-P7 | 119.4 |
| O6-C5-P7 | 120.7 |
| C5-P7-C8 | 97.3 |
| C5-P7-C9 | 97.7 |
| C8-P7-C9 | 100.1 |
| C4-C10-C11 | 120.8 |
| C4-C10-O12 | 118.3 |
| C11-C10-O12 | 59.3 |